Computed interaction energies (isolated molecules, molecules kept rigid in the shapes that they have in contact, zero with the same shapes far apart, ±0.4 kJ/mol)

phenol, Oc1ccccc1 and dimethyl sulfoxide, CS(C)=O, H···O:

distance (Å): energy (kJ/mol)
1.36: -22
1.56: -49
1.76: -55
1.96: -52
2.16: -46
2.46: -35
2.76: -27
3.26: -16
3.76: -10
4.76: -4
5.76: -2
7.76: -1

O=C1CCN1 and bromomethane, CBr, C···Br:

3.14: -12
3.34: -20
3.54: -22
3.74: -21
3.94: -19
4.24: -15
4.54: -12
5.04: -8
5.54: -5
6.54: -3
7.54: -1
9.54: -1